Effects of one substituent (calculated, gas phase, 298.15 K, ±0.5 kcal/mol)

Bond dissociation enthalpy:

substituent,molecule,product,bond dissociation enthalpy (kcal/mol)
ethyl,CCC1CCN(CC)CC1,CCC1C[CH]N(CC)CC1 + [H],92.0
dimethylamino,CCC1CCN(N(C)C)CC1,CCC1C[CH]N(N(C)C)CC1 + [H],92.1
benzyl,CCC1CCN(Cc2ccccc2)CC1,CCC1C[CH]N(Cc2ccccc2)CC1 + [H],92.2
methylthio,CCC1CCN(SC)CC1,CCC1C[CH]N(SC)CC1 + [H],92.8
nitro,CCC1CCN([N+](=O)[O-])CC1,CCC1C[CH]N([N+](=O)[O-])CC1 + [H],93.0
formyl,CCC1CCN(C=O)CC1,CCC1C[CH]N(C=O)CC1 + [H],93.5
carboxy,CCC1CCN(C(=O)O)CC1,CCC1C[CH]N(C(=O)O)CC1 + [H],93.5
acetyl,CCC1CCN(C(C)=O)CC1,CCC1C[CH]N(C(C)=O)CC1 + [H],93.5
mercapto,CCC1CCN(S)CC1,CCC1C[CH]N(S)CC1 + [H],93.7
acetamido,CCC1CCN(NC(C)=O)CC1,CCC1C[CH]N(NC(C)=O)CC1 + [H],93.8
acetoxy,CCC1CCN(OC(C)=O)CC1,CCC1C[CH]N(OC(C)=O)CC1 + [H],94.5
fluoro,CCC1CCN(F)CC1,CCC1C[CH]N(F)CC1 + [H],96.1

substituent,molecule,product,bond dissociation enthalpy (kcal/mol)
methoxy,COc1ccc(P(=O)(O)O)cc1,COc1c[c]c(P(=O)(O)O)cc1 + [H],113.2
H,phosphonobenzene (O=P(O)(O)c1ccccc1),O=P(O)(O)c1[c]cccc1 + [H],113.2
trifluoromethyl,O=P(O)(O)c1ccc(C(F)(F)F)cc1,O=P(O)(O)c1[c]cc(C(F)(F)F)cc1 + [H],113.9
methyl,Cc1ccc(P(=O)(O)O)cc1,Cc1c[c]c(P(=O)(O)O)cc1 + [H],114.1
formyl,O=Cc1ccc(P(=O)(O)O)cc1,O=Cc1c[c]c(P(=O)(O)O)cc1 + [H],114.3
bromo,O=P(O)(O)c1ccc(Br)cc1,O=P(O)(O)c1[c]cc(Br)cc1 + [H],114.5
fluoro,O=P(O)(O)c1ccc(F)cc1,O=P(O)(O)c1[c]cc(F)cc1 + [H],114.7
nitro,O=[N+]([O-])c1ccc(P(=O)(O)O)cc1,O=[N+]([O-])c1c[c]c(P(=O)(O)O)cc1 + [H],115.4

Loss of hydrogen from the alcohol:

substituent,molecule,product,reaction enthalpy (kcal/mol)
methylthio,COP(=O)(CC(O)CSC)OC,COP(=O)(CC(=O)CSC)OC + [H][H],14.5
tert-butyl,COP(=O)(CC(O)CC(C)(C)C)OC,COP(=O)(CC(=O)CC(C)(C)C)OC + [H][H],14.7
H,COP(=O)(CC(C)O)OC,COP(=O)(CC(C)=O)OC + [H][H],16.3
bromo,COP(=O)(CC(O)CBr)OC,COP(=O)(CC(=O)CBr)OC + [H][H],17.4
acetoxy,COP(=O)(CC(O)COC(C)=O)OC,COP(=O)(CC(=O)COC(C)=O)OC + [H][H],18.5
cyano,COP(=O)(CC(O)CC#N)OC,COP(=O)(CC(=O)CC#N)OC + [H][H],19.6
chloro,COP(=O)(CC(O)CCl)OC,COP(=O)(CC(=O)CCl)OC + [H][H],19.6
nitro,COP(=O)(CC(O)C[N+](=O)[O-])OC,COP(=O)(CC(=O)C[N+](=O)[O-])OC + [H][H],21.7